Reaction thermochemistry (computed, isolated molecules, 298.15 K, ±0.6 kcal/mol)

| reaction | type | ΔH (kcal/mol) |
| --- | --- | --- |
| C1CC1C1COOC1 + chlorine (ClCl) ⇌ ClC1CC1C1COOC1 + hydrogen chloride (Cl) | chlorination of a saturated carbon | -27.9 |
| C1CC1C1COOC1 + hydrogen ([H][H]) ⇌ CC(C)C1COOC1 | opening of the three-membered ring with hydrogen | -37.5 |
| C1CC1C1COOC1 + hydrogen ([H][H]) ⇌ CCCC1COOC1 | opening of the three-membered ring with hydrogen | -36.0 |
| C1CC1C1COOC1 + chlorine (ClCl) ⇌ ClC1OOCC1C1CC1 + hydrogen chloride (Cl) | chlorination of a saturated carbon | -32.3 |
| C1COOC1 + chlorine (ClCl) ⇌ ClC1CCOO1 + hydrogen chloride (Cl) | chlorination of a saturated carbon | -31.6 |
| C1COOC1 + chlorine (ClCl) ⇌ ClC1COOC1 + hydrogen chloride (Cl) | chlorination of a saturated carbon | -28.3 |
| C=C(C)C1COOC1 + water (O) ⇌ CC(C)(O)C1COOC1 | addition of water to the C=C bond | -12.7 |
| C=C(C)C1COOC1 + hydrogen chloride (Cl) ⇌ CC(C)(Cl)C1COOC1 | addition of hydrogen chloride to the C=C bond | -17.0 |
| C=C(C)C1COOC1 + methane (C) ⇌ C=CC1COOC1 + ethane (CC) | exchange of groups with methane | 5.5 |
| C=C(C)C1COOC1 + hydrogen ([H][H]) ⇌ CC(C)C1COOC1 | hydrogenation of the C=C bond | -28.9 |
| C=CC1COOC1 + methane (C) ⇌ ethylene (C=C) + CC1COOC1 | exchange of groups with methane | 5.0 |
| C=CC1COOC1 + hydrogen ([H][H]) ⇌ CCC1COOC1 | hydrogenation of the C=C bond | -30.2 |
| C=CC1COOC1 + hydrogen chloride (Cl) ⇌ ClCCC1COOC1 | addition of hydrogen chloride to the C=C bond | -13.8 |
| C=CC1COOC1 + chlorine (ClCl) ⇌ C=CC1COOC1Cl + hydrogen chloride (Cl) | chlorination of a saturated carbon | -31.5 |
| CC#CC1COOC1 + chlorine (ClCl) ⇌ ClCC#CC1COOC1 + hydrogen chloride (Cl) | chlorination of a saturated carbon | -23.9 |
| CC#CC1COOC1 + chlorine (ClCl) ⇌ CC#CC1COOC1Cl + hydrogen chloride (Cl) | chlorination of a saturated carbon | -31.7 |
| CC#CC1COOC1 + methane (C) ⇌ propyne (C#CC) + CC1COOC1 | exchange of groups with methane | 4.9 |
| CC#CC1COOC1 + hydrogen ([H][H]) ⇌ CC=CC1COOC1 | hydrogenation of the C#C bond to C=C | -39.7 |
| CC(=O)C1COOC1 + water (O) ⇌ CC(O)(O)C1COOC1 | hydration of the carbonyl group | -6.6 |
| CC(=O)C1COOC1 + methane (C) ⇌ ethane (CC) + O=CC1COOC1 | exchange of groups with methane | 10.5 |
| CC(=O)C1COOC1 + chlorine (ClCl) ⇌ CC(=O)C1(Cl)COOC1 + hydrogen chloride (Cl) | chlorination of a saturated carbon | -27.6 |
| CC(=O)C1COOC1 + hydrogen ([H][H]) ⇌ CC(O)C1COOC1 | hydrogenation of the C=O bond | -15.4 |